Heats of reaction, computed (gas phase, 298.15 K, ±0.03 eV):

reaction: type | ΔH (eV) | Gibbs energy of reaction (eV) | log10 K
- CN(c1ccc2ccccc2c1)C1CSCSC1 + hydrogen peroxide, OO = CN(c1ccc2ccccc2c1)C1CSCS(=O)C1 + water, O: oxidation of the sulfur atom with hydrogen peroxide | -2.312 | -2.224 | 37.6
- CN(c1ccc2ccccc2c1)C1CSCSC1 + nitric acid, O[N+](=O)[O-] = CN(c1cc2ccccc2cc1[N+](=O)[O-])C1CSCSC1 + water, O: nitration of the aromatic ring with nitric acid | -1.086 | -1.007 | 17.0
- CN(c1ccc2ccccc2c1)C1CSCSC1 + chlorine, ClCl = CN(c1cc(Cl)c2ccccc2c1)C1CSCSC1 + hydrogen chloride, Cl: chlorination of the aromatic ring | -1.165 | -1.108 | 18.7
- CN=C(CCl)OC(F)(F)F + chlorine, ClCl = FC(F)(F)OC(CCl)=NCCl + hydrogen chloride, Cl: chlorination of a saturated carbon | -1.201 | -1.158 | 19.6
- CN=C(CCl)OC(F)(F)F + hydrogen, [H][H] = CNC(CCl)OC(F)(F)F: hydrogenation of the C=N bond | -1.113 | -0.717 | 12.1
- CN=C(CCl)OC(F)(F)F + water, O = CN=C(CO)OC(F)(F)F + hydrogen chloride, Cl: exchange of chlorine for hydroxyl | 0.078 | 0.098 | -1.6
- CN=C(CCl)OC(F)(F)F + methane, C = chloromethane, CCl + CN=C(C)OC(F)(F)F: exchange of groups with methane | -0.033 | -0.101 | 1.7
- C=CCNC(=O)C(N)CN + bromine, BrBr = NCC(N)C(=O)NCC(Br)CBr: addition of bromine to the C=C bond | -1.272 | -0.749 | 12.7
- C=CCNC(=O)C(N)CN + hydrogen chloride, Cl = CC(Cl)CNC(=O)C(N)CN: addition of hydrogen chloride to the C=C bond | -0.774 | -0.304 | 5.1
- C=CCNC(=O)C(N)CN + chlorine, ClCl = C=CC(Cl)NC(=O)C(N)CN + hydrogen chloride, Cl: chlorination of a saturated carbon | -1.268 | -1.223 | 20.7
- C=CCNC(=O)C(N)CN + methane, C = C=CCNC(C)=O + NCCN: exchange of groups with methane | 0.406 | 0.256 | -4.3
- CC(C)C1C=CCCC1 + chlorine, ClCl = CC(C)C1C=CCC(Cl)C1 + hydrogen chloride, Cl: chlorination of a saturated carbon | -1.403 | -1.382 | 23.4
- CC(C)C1C=CCCC1 + bromine, BrBr = CC(C)C1CCCC(Br)C1Br: addition of bromine to the C=C bond | -1.302 | -0.780 | 13.2
- CC(C)C1C=CCCC1 + water, O = CC(C)C1CCCC(O)C1: addition of water to the C=C bond | -0.449 | 0.048 | -0.8
- CC(C)C1C=CCCC1 + chlorine, ClCl = CC(CCl)C1C=CCCC1 + hydrogen chloride, Cl: chlorination of a saturated carbon | -1.255 | -1.226 | 20.7
- C=CCC(=O)OC(C)Cc1ccc(F)cc1 + bromine, BrBr = CC(Cc1ccc(F)cc1)OC(=O)CC(Br)CBr: addition of bromine to the C=C bond | -1.297 | -0.749 | 12.7
- C=CCC(=O)OC(C)Cc1ccc(F)cc1 + chlorine, ClCl = C=CC(Cl)C(=O)OC(C)Cc1ccc(F)cc1 + hydrogen chloride, Cl: chlorination of a saturated carbon | -1.115 | -1.073 | 18.1
- C=CCC(=O)OC(C)Cc1ccc(F)cc1 + hydrogen bromide, Br = CC(Br)CC(=O)OC(C)Cc1ccc(F)cc1: addition of hydrogen bromide to the C=C bond | -0.892 | -0.393 | 6.6
- C=CCC(=O)OC(C)Cc1ccc(F)cc1 + chlorine, ClCl = C=CCC(=O)OC(C)Cc1ccc(F)cc1Cl + hydrogen chloride, Cl: chlorination of the aromatic ring | -1.277 | -1.229 | 20.8
- CCC(C(=O)O)C(=O)O + methanol, CO = CCC(C(=O)O)C(=O)OC + water, O: esterification with methanol | -0.227 | -0.179 | 3.0
- CCC(C(=O)O)C(=O)O + chlorine, ClCl = CCC(Cl)(C(=O)O)C(=O)O + hydrogen chloride, Cl: chlorination of a saturated carbon | -1.012 | -0.995 | 16.8
- CCC(C(=O)O)C(=O)O + methane, C = propane, CCC + malonic acid, O=C(O)CC(=O)O: exchange of groups with methane | 0.175 | 0.082 | -1.4
- CCC(C(=O)O)C(=O)O + chlorine, ClCl = CC(Cl)C(C(=O)O)C(=O)O + hydrogen chloride, Cl: chlorination of a saturated carbon | -1.226 | -1.188 | 20.1
- CC(Cl)c1c(C(N)=O)cnc2c1ncn2P(C)C + nitric acid, O[N+](=O)[O-] = CC(Cl)c1c(C(N)=O)cnc2c1nc([N+](=O)[O-])n2P(C)C + water, O: nitration of the aromatic ring with nitric acid | -0.845 | -0.787 | 13.3
- CC(Cl)c1c(C(N)=O)cnc2c1ncn2P(C)C + chlorine, ClCl = CC(Cl)c1c(C(N)=O)cnc2c1nc(Cl)n2P(C)C + hydrogen chloride, Cl: chlorination of the aromatic ring | -1.155 | -1.127 | 19.0
- CC(Cl)c1c(C(N)=O)cnc2c1ncn2P(C)C + nitric acid, O[N+](=O)[O-] = CC(Cl)c1c(C(N)=O)c([N+](=O)[O-])nc2c1ncn2P(C)C + water, O: nitration of the aromatic ring with nitric acid | -1.094 | -1.039 | 17.6
- CC(Cl)c1c(C(N)=O)cnc2c1ncn2P(C)C + methane, C = ethane, CC + CP(C)n1cnc2c(CCl)c(C(N)=O)cnc21: exchange of groups with methane | 0.177 | 0.134 | -2.3
- CP(C)OC1(C(=O)c2nc3cnccc3s2)CCSC1 + methane, C = CP(C)OC1(C)CCSC1 + O=Cc1nc2cnccc2s1: exchange of groups with methane | 0.290 | 0.147 | -2.5
- CP(C)OC1(C(=O)c2nc3cnccc3s2)CCSC1 + chlorine, ClCl = CP(C)OC1(C(=O)c2nc3cnccc3s2)CSCC1Cl + hydrogen chloride, Cl: chlorination of a saturated carbon | -1.250 | -1.217 | 20.6
- CP(C)OC1(C(=O)c2nc3cnccc3s2)CCSC1 + methanol, CO = COC(O)(c1nc2cnccc2s1)C1(OP(C)C)CCSC1: addition of methanol to the carbonyl group | -0.426 | 0.171 | -2.9
- CP(C)OC1(C(=O)c2nc3cnccc3s2)CCSC1 + nitric acid, O[N+](=O)[O-] = CP(C)OC1(C(=O)c2nc3c([N+](=O)[O-])nccc3s2)CCSC1 + water, O: nitration of the aromatic ring with nitric acid | -1.025 | -0.960 | 16.2